# Enthalpies of isomers (calculated, isolated molecules, 298.15 K)

## C10H20O3Si (±0.2 kcal/mol)

| isomer | enthalpy above the lowest of these (kcal/mol) |
| --- | --- |
| C[Si](C)(C)OC(=O)[C@@H]1CCC[C@@H](O)C1 | 0.6 |
| C[Si](C)(C)OC(=O)[C@@H]1CCC[C@H](O)C1 | 0.0 |

## C15H13FS2 (±0.3 kcal/mol)

| isomer | enthalpy above the lowest of these (kcal/mol) |
| --- | --- |
| C=C[C@@H](S/C=C\c1cccs1)c1ccc(F)cc1 | 0.1 |
| C=C[C@@H](S/C=C/c1cccs1)c1ccc(F)cc1 | 0.0 |

## C7H10 (±0.17 kcal/mol)

| isomer | enthalpy above the lowest of these (kcal/mol) |
| --- | --- |
| C#C[C@@H]1CC[C@@H]1C | 0.9 |
| C#C[C@@H]1CC[C@H]1C | 0.0 |

## C16H19N3 (±0.8 kcal/mol)

| isomer | enthalpy above the lowest of these (kcal/mol) |
| --- | --- |
| CN[C@@H]1CC[C@H](/C=C/c2cnnc3ccccc23)C1 | 13.1 |
| CC(C)(C)Cc1ccccc1/C=C/c1cncnn1 | 6.3 |
| c1cc(/N=N/C2CCCCCC2)c2cccnc2c1 | 0.0 |